## Calculated vibrations of C[C@H]1CN[C@H]2CC[C@@H](N(C#N)C3CCCC3)S[C@@H]12, C14H23N3S (gas phase, harmonic)

Vibrational wavenumbers, cm⁻¹: 21, 27, 46, 48, 77, 82, 130, 134, 141, 163, 204, 207, 237, 260, 294, 339, 343, 376, 418, 445, 466, 484, 507, 546, 557, 564, 609, 649, 679, 732, 762, 772, 784, 805, 851, 869, 891, 900, 914, 932, 942, 958, 967, 974, 984, 1008, 1023, 1037, 1063, 1076, 1100, 1114, 1128, 1139, 1167, 1169, 1178, 1190, 1203, 1216, 1218, 1223, 1236, 1267, 1272, 1279, 1287, 1296, 1302, 1323, 1324, 1329, 1339, 1351, 1354, 1364, 1368, 1372, 1394, 1401, 1407, 1410, 1422, 1468, 1493, 1494, 1498, 1501, 1501, 1504, 1506, 1527, 1528, 2267, 2976, 2997, 3005, 3024, 3037, 3042, 3044, 3049, 3054, 3056, 3059, 3070, 3071, 3092, 3098, 3101, 3105, 3112, 3113, 3115, 3119, 3126, 3560
Zero-point energy: 226.9 kcal/mol
Entropy at 298.15 K (vibrations below 60 cm^-1 counted as 60): 569.8 J/(mol K)
Rotational constants (GHz): 0.728, 0.235, 0.203